# Computed conformers (gas phase, atoms numbered as in the SMILES, hydrogens last, ±0.004 eV)

## CC#CC[C@H](C(=O)O)[S@@](C)=O

conformer: shape | ΔE (eV)
- 1: C3-C4-C5-C6 -82°; C4-C5-C6-O7 4°; C5-C6-O8-H18 14°; C4-C5-S9-C10 71°; hydrogen bond O8-H···O11 1.74 Å | 0.000
- 2: C3-C4-C5-C6 -61°; C4-C5-C6-O7 143°; C5-C6-O8-H18 -179°; C4-C5-S9-C10 -165° | 0.066
- 3: C3-C4-C5-C6 -66°; C4-C5-C6-O7 -51°; C5-C6-O8-H18 -180°; C4-C5-S9-C10 -177° | 0.073
- 4: C3-C4-C5-C6 54°; C4-C5-C6-O7 -126°; C5-C6-O8-H18 -179°; C4-C5-S9-C10 -165° | 0.074
- 5: C3-C4-C5-C6 -75°; C4-C5-C6-O7 -42°; C5-C6-O8-H18 176°; C4-C5-S9-C10 59° | 0.093

## CC(=O)N(C(=O)O)c1ccncc1

- 1: C1-C2-N4-C5 179°; C2-N4-C5-O6 -180°; N4-C5-O7-H17 0°; C2-N4-C8-C9 -88°; hydrogen bond O7-H···O3 1.62 Å | 0.000
- 2: C1-C2-N4-C5 -1°; C2-N4-C5-O6 -1°; N4-C5-O7-H17 -180°; C2-N4-C8-C9 -81° | 0.164
- 3: C1-C2-N4-C5 1°; C2-N4-C5-O6 -180°; N4-C5-O7-H17 -180°; C2-N4-C8-C9 78° | 0.265
- 4: C1-C2-N4-C5 -1°; C2-N4-C5-O6 -1°; N4-C5-O7-H17 1°; C2-N4-C8-C9 99° | 0.322

## COC(=O)[C@]12CCC[C@@H]1C[C@H]2NC(=O)c1cc2cccnc2s1

- 1: C1-O2-C3-O4 -1°; O2-C3-C5-C6 10°; C10-C11-N12-C13 173°; C11-N12-C13-O14 -3°; N12-C13-C15-C16 -169° | 0.000
- 2: C1-O2-C3-O4 0°; O2-C3-C5-C6 10°; C10-C11-N12-C13 171°; C11-N12-C13-O14 -2°; N12-C13-C15-C16 175° | 0.005
- 3: C1-O2-C3-O4 1°; O2-C3-C5-C6 -48°; C10-C11-N12-C13 176°; C11-N12-C13-O14 -2°; N12-C13-C15-C16 -168° | 0.049
- 4: C1-O2-C3-O4 1°; O2-C3-C5-C6 -50°; C10-C11-N12-C13 176°; C11-N12-C13-O14 -3°; N12-C13-C15-C16 14° | 0.089